## Conformers (computed, gas phase, atoms numbered as in the SMILES, hydrogens last, ±0.1 kcal/mol)

### C=C[C@@H](S/C=C\S)[Si](C)(C)C

conformer: shape | ΔE (kcal/mol)
1: C1-C2-C3-S4 124°; C2-C3-S4-C5 -62°; C3-S4-C5-C6 -149°; C5-C6-S7-H18 9°; C2-C3-Si8-C9 64° | 0.00
2: C1-C2-C3-S4 -17°; C2-C3-S4-C5 -68°; C3-S4-C5-C6 -150°; C5-C6-S7-H18 9°; C2-C3-Si8-C9 168° | 0.64
3: C1-C2-C3-S4 124°; C2-C3-S4-C5 -63°; C3-S4-C5-C6 -151°; C5-C6-S7-H18 173°; C2-C3-Si8-C9 59° | 0.94

### C=C[C@@H](S/C=C/S)c1ccc(Cl)cc1

1: C1-C2-C3-S4 112°; C2-C3-S4-C5 -62°; C3-S4-C5-C6 -136°; C5-C6-S7-H21 -149°; C2-C3-C8-C9 -56° | 0.00
2: C1-C2-C3-S4 -127°; C2-C3-S4-C5 -176°; C3-S4-C5-C6 124°; C5-C6-S7-H21 -1°; C2-C3-C8-C9 111° | 0.18
3: C1-C2-C3-S4 110°; C2-C3-S4-C5 174°; C3-S4-C5-C6 134°; C5-C6-S7-H21 152°; C2-C3-C8-C9 119° | 0.41
4: C1-C2-C3-S4 108°; C2-C3-S4-C5 -65°; C3-S4-C5-C6 117°; C5-C6-S7-H21 -1°; C2-C3-C8-C9 120° | 0.54
5: C1-C2-C3-S4 -4°; C2-C3-S4-C5 177°; C3-S4-C5-C6 119°; C5-C6-S7-H21 -1°; C2-C3-C8-C9 -52° | 0.67